Conformers (calculated, isolated molecules, atoms numbered as in the SMILES, hydrogens last, machine-learned potential, ±0.004 eV):

O/N=C(/C[SiH3])c1ccc(C(F)(F)F)cc1:

conformer	shape	relative energy (eV)
1	H16-O1-N2-C3 177°; N2-C3-C4-Si5 -110°; N2-C3-C6-C7 52°; C8-C9-C10-F11 39°	0.000
2	H16-O1-N2-C3 -177°; N2-C3-C4-Si5 105°; N2-C3-C6-C7 -55°; C8-C9-C10-F11 -57°	0.001
3	H16-O1-N2-C3 177°; N2-C3-C4-Si5 78°; N2-C3-C6-C7 -138°; C8-C9-C10-F11 -22°	0.039

O/N=C(\C[SiH3])c1ccc(C(F)(F)F)cc1:

conformer	shape	relative energy (eV)
1	H16-O1-N2-C3 180°; N2-C3-C4-Si5 -84°; N2-C3-C6-C7 -20°; C8-C9-C10-F11 154°	0.000
2	H16-O1-N2-C3 -180°; N2-C3-C4-Si5 85°; N2-C3-C6-C7 -164°; C8-C9-C10-F11 59°	0.004
3	H16-O1-N2-C3 178°; N2-C3-C4-Si5 90°; N2-C3-C6-C7 163°; C8-C9-C10-F11 1°	0.020
4	H16-O1-N2-C3 178°; N2-C3-C4-Si5 86°; N2-C3-C6-C7 149°; C8-C9-C10-F11 -171°	0.025

N[C@@H]1CC[C@H]1F:

conformer	shape	relative energy (eV)
1	H7-N1-C2-C3 59°	0.000
2	H7-N1-C2-C3 42°	0.030
3	H7-N1-C2-C3 174°	0.138
4	H7-N1-C2-C3 165°	0.181